# Reaction enthalpies from bond strengths, calculated (gas phase, 298.15 K, bond dissociation enthalpies in kcal/mol, ±0.5 kcal/mol)

N#Cc1nc(N)c[nH]1 + Cl → Nc1c[nH]c(Cl)n1 + C#N: ΔH 13.3 kcal/mol
  broken: C-C in N#Cc1nc(N)c[nH]1 136.0, Cl-H in Cl 103.0
  formed: C-Cl in Nc1c[nH]c(Cl)n1 99.4, C-H in C#N 126.3

NCc1c[nH]c(N)n1 + N → NN + NCc1c[nH]cn1: ΔH 35.2 kcal/mol
  broken: N-C in NCc1c[nH]c(N)n1 109.9, N-H in N 107.2
  formed: N-N in NN 65.4, C-H in NCc1c[nH]cn1 116.5